Calculated geometry (isolated molecules, Å, at the energy minimum)

30
C12H16O2
O 1.8700 -1.3202 -1.6050
H -1.1922 1.7185 -1.1046
H 1.1961 -3.2805 -3.2526
C 1.8431 0.0515 -1.1100
H 0.4509 0.8136 -2.6305
C -3.1271 0.6672 2.6623
C 0.5911 0.7306 -1.5612
C -1.4166 0.4689 1.3766
H -1.1816 1.4143 3.3287
H 2.8421 -0.5548 0.7499
H -1.2736 -0.3521 3.4905
H -3.6794 1.3387 3.3148
C 1.9646 -0.0454 0.3731
C -1.6117 0.5028 2.9096
H -3.4423 0.8457 0.4199
C -0.3077 1.2297 -0.7128
C 2.2212 -2.9162 -3.2847
H -1.4707 -0.5596 1.0129
H 1.2160 0.3609 2.2808
C 1.0617 0.4599 1.2127
H -3.6282 -0.2990 2.6390
O 2.5412 -0.5539 -3.6127
C -2.7938 1.1563 1.2359
H 2.6195 -3.0206 -4.2874
H -0.1810 2.1748 1.1782
H -2.6784 2.2413 1.2099
C -0.1906 1.1523 0.7766
C 2.2423 -1.4697 -2.8885
H 2.7123 0.5496 -1.5424
H 2.8029 -3.5045 -2.5793

Structure: CC(=O)O[C@H]1C=C[C@@H](C2CCC2)C=C1

30
C12H16O2
H -2.8438 -4.5334 -3.1252
C -1.8781 -2.7993 -2.3741
C -1.4226 -0.4827 -0.4210
H 0.1057 1.9857 3.0839
C 0.2159 2.6385 2.2161
C 1.5333 3.4413 2.2880
H -0.8089 -0.5803 -2.4575
C 0.9072 -0.8909 -1.2195
C 1.3819 -0.2662 -0.1425
H -1.6234 0.5201 1.4013
C 0.8143 1.8570 1.0243
C -0.5503 -1.0365 -1.5004
H 0.5594 2.3507 0.0837
C 2.2162 2.3033 1.4981
H -2.2518 -4.6759 -1.4543
H 2.6465 1.5604 2.1722
H 1.9274 3.6849 3.2714
C 0.5199 0.3633 0.9055
H -2.4889 -0.5969 -0.5623
O -2.6197 -1.9966 -2.8824
H 1.4722 4.3513 1.6937
C -2.0332 -4.2895 -2.4481
O -0.7954 -2.4660 -1.6490
H 2.4538 -0.1800 -0.0078
H 2.9528 2.5694 0.7434
H -0.7122 3.1836 2.0594
H 1.5814 -1.3215 -1.9486
C -0.9369 0.1311 0.6582
H -1.1047 -4.7456 -2.7828
H 0.7820 -0.0793 1.8763

Structure: CC(=O)O[C@H]1C=C[C@H](C2CCC2)C=C1

22
C9H10O3
C 0.4524 2.2051 -0.1553
H -1.6391 -2.8154 1.8063
C -1.7921 -1.8782 -0.0909
H 1.8668 0.9639 1.8447
H 0.7940 -1.4693 -1.4490
C 0.7343 -0.4650 -1.0522
H -2.9146 -3.4677 0.7529
H 2.8100 -0.1923 -1.0323
H -1.2545 -0.0731 -1.6932
C 2.4392 1.5816 1.1286
C -0.6544 1.4956 -0.3717
C -0.6395 0.0681 -0.8034
H -1.6276 1.9526 -0.2489
O 3.4506 2.1488 1.4526
O -1.2791 -0.6838 0.2667
H 2.4768 2.2906 -0.8585
C 1.8333 1.6349 -0.2693
H 0.3759 3.2418 0.1470
C 1.8404 0.2442 -0.8280
O -1.7366 -2.3194 -1.2103
C -2.4160 -2.5649 1.0864
H -3.1201 -1.8980 1.5779

Structure: CC(=O)O[C@H]1C=C[C@@H](C=O)C=C1